Calculated deprotonation enthalpies (gas phase, 298.15 K, machine-learned potential, ±0.02 eV):

Oc1cc(C(F)(F)F)ccn1

ion formed: atom; deprotonation enthalpy (eV)
[O-]c1cc(C(F)(F)F)ccn1: O; 14.657

CC(=O)OCC(=O)CC(F)(F)F

CC(=O)OCC(=O)[CH-]C(F)(F)F: C; 14.878
CC(=O)O[CH-]C(=O)CC(F)(F)F: C; 15.182
[CH2-]C(=O)OCC(=O)CC(F)(F)F: C; 15.409

O=C(O)COC(=S)Cc1ccc(C(F)(F)F)cc1

O=C([O-])COC(=S)Cc1ccc(C(F)(F)F)cc1: O; 14.166
O=C(O)[CH-]OC(=S)Cc1ccc(C(F)(F)F)cc1: C; 15.105